Vibrations, computed (isolated molecules, harmonic)

N#CC(=O)CCC=O, C5H5NO2:

Harmonic vibrations (cm^-1): 36, 88, 128, 166, 234, 265, 301, 463, 547, 585, 677, 694, 827, 886, 957, 1030, 1069, 1121, 1216, 1259, 1377, 1404, 1418, 1444, 1455, 1772, 1784, 2268, 2958, 3050, 3056, 3095, 3106
Zero-point energy: 58.2 kcal/mol
Entropy at 298.15 K (vibrations below 60 cm^-1 counted as 60): 377.2 J/(mol K)
Rotational constants (GHz): 4.222, 1.228, 1.199

c1ccc(C[C@H]2CC[C@H](C3CC3)CC2)cc1, C16H22:

Harmonic vibrations (cm^-1): 30, 37, 47, 83, 88, 146, 192, 213, 228, 251, 310, 344, 385, 411, 419, 426, 460, 475, 496, 576, 597, 629, 711, 755, 775, 797, 804, 827, 831, 849, 859, 885, 910, 925, 929, 939, 967, 986, 1001, 1003, 1006, 1019, 1040, 1049, 1050, 1072, 1076, 1081, 1088, 1122, 1131, 1137, 1167, 1173, 1180, 1198, 1202, 1224, 1224, 1235, 1243, 1277, 1284, 1306, 1316, 1331, 1333, 1344, 1356, 1371, 1380, 1389, 1390, 1405, 1438, 1473, 1483, 1485, 1488, 1492, 1495, 1504, 1519, 1533, 1632, 1654, 2980, 2988, 3000, 3007, 3008, 3014, 3022, 3059, 3066, 3068, 3069, 3075, 3138, 3138, 3144, 3166, 3169, 3184, 3194, 3206, 3223, 3237
Zero-point energy: 214.6 kcal/mol
Entropy at 298.15 K (vibrations below 60 cm^-1 counted as 60): 505.4 J/(mol K)
Rotational constants (GHz): 1.460, 0.208, 0.198